**Enthalpies of isomers, calculated (isolated molecules, 298.15 K)**

C13H16N2 (±0.2 kcal/mol):

isomer                      relative enthalpy (kcal/mol)
CN(C)/C=C/C=C/C=C/c1ccncc1  0.0
CN(C)/C=C/C=C\C=C\c1ccncc1  1.1
CN(C)/C=C/C=C/C=C\c1ccncc1  2.3
CN(C)/C=C/C=C\C=C/c1ccncc1  3.7

C15H18ClN3OS (±0.3 kcal/mol):

isomer                                      relative enthalpy (kcal/mol)
N[C@@H](Cc1cnccc1CO)Cn1ccc2c1[C@H](Cl)CS2   0.0
N[C@@H](Cc1cnccc1CO)Cn1ccc2c1[C@@H](Cl)CS2  1.5

C10H11N7O2 (±0.3 kcal/mol):

isomer                              relative enthalpy (kcal/mol)
O=C(Nc1cccnc1)Nc1nnc(C/C=N\O)[nH]1  0.0
O=C(Nc1cccnc1)Nc1nnc(C/C=N/O)[nH]1  2.0

C7H11NO2 (±0.2 kcal/mol):

isomer               relative enthalpy (kcal/mol)
C=CC/C(=N/C)OC(C)=O  0.0
C=CC/C(=N\C)OC(C)=O  2.3

C11H18BrNO4S2 (±0.3 kcal/mol):

isomer                                                    relative enthalpy (kcal/mol)
COC(=O)[C@@]1(Br)C[C@H](S(C)(=O)=O)C[C@@H]2N[C@]2(C)CS1   0.0
COC(=O)[C@@]1(Br)C[C@@H](S(C)(=O)=O)C[C@H]2N[C@@]2(C)CS1  1.6
COC(=O)[C@@]1(Br)C[C@@H](S(C)(=O)=O)C[C@@H]2N[C@]2(C)CS1  2.5

C7H8O4 (±0.5 kcal/mol):

isomer                           relative enthalpy (kcal/mol)
O=C(O)C=C=CCCC(=O)O              0.0
O=C(O)CC=C=CCC(=O)O              2.1
CC(=O)OCC=C=CC(=O)O              9.4
COC(=O)CC=C=CC(=O)O              11.2
CC(=O)OC=C=CCC(=O)O              13.1
O=C[C@@H](O)/C=C\C(=O)[C@H]1CO1  45.5